## Enthalpies of homolysis of NCN1CCC(C2CC2)C1 (calculated, gas phase, 298.15 K, ±2 kJ/mol)

bond: radicals formed; enthalpy of homolysis (kJ/mol)
C-H: NCN1CCC(C2[CH]C2)C1 + [H]; 454.8
C-H: NCN1CCC([C]2CC2)C1 + [H]; 445.4
N-H: [NH]CN1CCC(C2CC2)C1 + [H]; 422.4
C-H: NCN1C[CH]C(C2CC2)C1 + [H]; 409.9
C-C: NCN1C[CH]CC1 + [CH]1CC1; 403.0
C-H: NCN1CC[C](C2CC2)C1 + [H]; 394.7
C-H: N[CH]N1CCC(C2CC2)C1 + [H]; 386.1
C-H: NCN1[CH]CC(C2CC2)C1 + [H]; 379.3
C-H: NCN1[CH]C(C2CC2)CC1 + [H]; 379.3
C-N: [NH2] + [CH2]N1CCC(C2CC2)C1; 338.5
C-N: [CH2]N + C1CC(C2CC2)C[N]1; 308.6